Conformers of C[C@@H](CO)S[C@]1(OC(F)(F)F)O[C@@]1(N)CP(C)C (calculated, isolated molecules, atoms numbered as in the SMILES, hydrogens last, from a machine-learned potential, ±0.004 eV):

conformer  shape                                                                                                                        relative energy (eV)
1          C1-C2-C3-O4 -177°; C2-C3-O4-H25 -61°; C1-C2-S5-C6 -40°; C2-S5-C6-O7 -54°; S5-C6-O7-C8 -93°                                   0.000
2          C1-C2-C3-O4 -173°; C2-C3-O4-H25 -85°; C1-C2-S5-C6 159°; C2-S5-C6-O7 -52°; S5-C6-O7-C8 -93°; hydrogen bond O4-H···N14 2.00 Å  0.007
3          C1-C2-C3-O4 63°; C2-C3-O4-H25 169°; C1-C2-S5-C6 85°; C2-S5-C6-O7 62°; S5-C6-O7-C8 60°                                        0.097
4          C1-C2-C3-O4 59°; C2-C3-O4-H25 68°; C1-C2-S5-C6 161°; C2-S5-C6-O7 141°; S5-C6-O7-C8 -63°                                      0.101
5          C1-C2-C3-O4 -60°; C2-C3-O4-H25 -168°; C1-C2-S5-C6 162°; C2-S5-C6-O7 141°; S5-C6-O7-C8 -96°                                   0.126